Computed torsional energies (isolated molecules, the rest relaxed at each angle, atoms numbered as in the SMILES, hydrogens last, ±0.1 kcal/mol)

C[SiH2]C(F)(F)F

{"c1_si2_c3_f4_angle_degrees": 0, "energy_kcal_per_mol": 1.7}
{"c1_si2_c3_f4_angle_degrees": 60, "energy_kcal_per_mol": 0.0}
{"c1_si2_c3_f4_angle_degrees": 120, "energy_kcal_per_mol": 1.7}
{"c1_si2_c3_f4_angle_degrees": 180, "energy_kcal_per_mol": 0.0}
{"c1_si2_c3_f4_angle_degrees": 240, "energy_kcal_per_mol": 1.7}
{"c1_si2_c3_f4_angle_degrees": 300, "energy_kcal_per_mol": 0.0}

N#C/C=C/S

{"c3_c4_s5_h8_angle_degrees": 0, "energy_kcal_per_mol": 0.0}
{"c3_c4_s5_h8_angle_degrees": 60, "energy_kcal_per_mol": 3.5}
{"c3_c4_s5_h8_angle_degrees": 120, "energy_kcal_per_mol": 2.3}
{"c3_c4_s5_h8_angle_degrees": 180, "energy_kcal_per_mol": 0.2}
{"c3_c4_s5_h8_angle_degrees": 240, "energy_kcal_per_mol": 2.3}
{"c3_c4_s5_h8_angle_degrees": 300, "energy_kcal_per_mol": 3.5}

CCC(N)=O

{"c1_c2_c3_n4_angle_degrees": 0, "energy_kcal_per_mol": 0.9}
{"c1_c2_c3_n4_angle_degrees": 60, "energy_kcal_per_mol": 1.2}
{"c1_c2_c3_n4_angle_degrees": 120, "energy_kcal_per_mol": 0.3}
{"c1_c2_c3_n4_angle_degrees": 180, "energy_kcal_per_mol": 0.0}
{"c1_c2_c3_n4_angle_degrees": 240, "energy_kcal_per_mol": 0.3}
{"c1_c2_c3_n4_angle_degrees": 300, "energy_kcal_per_mol": 1.2}

C#C/C=C/C[SiH3]

{"c3_c4_c5_si6_angle_degrees": 0, "energy_kcal_per_mol": 1.7}
{"c3_c4_c5_si6_angle_degrees": 60, "energy_kcal_per_mol": 1.5}
{"c3_c4_c5_si6_angle_degrees": 120, "energy_kcal_per_mol": 0.2}
{"c3_c4_c5_si6_angle_degrees": 180, "energy_kcal_per_mol": 3.4}
{"c3_c4_c5_si6_angle_degrees": 240, "energy_kcal_per_mol": 0.2}
{"c3_c4_c5_si6_angle_degrees": 300, "energy_kcal_per_mol": 1.5}